# Calculated acidities of c1nnc2c(n1)C1NCCCC1SC2 (gas phase, 298.15 K, from a machine-learned potential, ±2 kJ/mol)

ion formed	atom	deprotonation enthalpy (kJ/mol)
c1nnc2c(n1)C1[N-]CCCC1SC2	N	1554